# Conformers of C/N=C(/CC(=O)OC)C1CCC1, calculated (gas phase, atoms numbered as in the SMILES, hydrogens last, machine-learned potential, ±0.4 kJ/mol)

conformer: shape, energy above the lowest (kJ/mol)
1: N2-C3-C4-C5 -103°; C3-C4-C5-O6 -3°; C4-C5-O7-C8 -180°; N2-C3-C9-C10 175°, 0.00
2: N2-C3-C4-C5 -119°; C3-C4-C5-O6 7°; C4-C5-O7-C8 -178°; N2-C3-C9-C10 -62°, 0.08
3: N2-C3-C4-C5 127°; C3-C4-C5-O6 150°; C4-C5-O7-C8 -179°; N2-C3-C9-C10 64°, 2.38
4: N2-C3-C4-C5 114°; C3-C4-C5-O6 116°; C4-C5-O7-C8 180°; N2-C3-C9-C10 162°, 4.74